Calculated positions (Å), relaxed molecules. Atoms in the order of the SMILES, hydrogens last

## C=CC/C(CC#N)=N\C

atom x y z
C1 -0.710 0.082 2.149
C2 0.561 0.095 1.751
C3 1.028 0.094 0.319
C4 -0.077 -0.202 -0.665
C5 -0.317 -1.666 -0.976
C6 0.872 -2.307 -1.538
N7 1.832 -2.787 -1.967
N8 -0.854 0.632 -1.225
C9 -0.711 2.048 -0.926
H10 -0.960 0.092 3.199
H11 -1.530 0.068 1.442
H12 1.348 0.116 2.495
H13 1.813 -0.656 0.204
H14 1.493 1.053 0.089
H15 -0.581 -2.196 -0.058
H16 -1.144 -1.744 -1.676
H17 -1.692 2.510 -0.992
H18 -0.291 2.256 0.059
H19 -0.080 2.508 -1.687

Double bonds: C1=C2, C4=N8
Triple bond: C6#N7

## C=C(C)[C@@H](CN)COc1ccccc1

atom x y z
C1 3.215 -0.093 -0.771
C2 1.959 0.307 -0.986
C3 1.211 -0.081 -2.228
C4 1.255 1.197 0.010
C5 1.236 2.651 -0.467
N6 2.592 3.186 -0.490
C7 -0.169 0.750 0.280
O8 -0.129 -0.600 0.705
C9 -1.316 -1.207 0.980
C10 -1.230 -2.538 1.392
C11 -2.382 -3.242 1.699
C12 -3.632 -2.633 1.598
C13 -3.710 -1.311 1.186
C14 -2.558 -0.587 0.876
H15 3.739 -0.705 -1.492
H16 3.739 0.175 0.137
H17 1.856 -0.622 -2.915
H18 0.817 0.795 -2.750
H19 0.362 -0.721 -1.981
H20 1.810 1.170 0.949
H21 0.652 3.245 0.238
H22 0.724 2.705 -1.437
H23 3.167 2.637 -1.117
H24 2.594 4.136 -0.835
H25 -0.783 0.839 -0.623
H26 -0.616 1.374 1.058
H27 -0.253 -2.992 1.464
H28 -2.306 -4.271 2.017
H29 -4.530 -3.183 1.838
H30 -4.672 -0.826 1.105
H31 -2.644 0.441 0.561

Double bond: C1=C2
Aromatic bonds: C9:C10, C9:C14, C10:C11, C11:C12, C12:C13, C13:C14

## COC(=O)c1ccc([N+](=O)[O-])o1

atom x y z
C1 -0.690 -3.337 0.054
O2 -0.188 -2.003 -0.100
C3 -0.961 -1.062 0.434
O4 -2.004 -1.254 1.008
C5 -0.405 0.288 0.256
C6 -0.904 1.491 0.658
C7 0.033 2.472 0.232
C8 1.009 1.761 -0.390
N9 2.213 2.212 -1.026
O10 2.940 1.376 -1.533
O11 2.403 3.422 -1.001
O12 0.778 0.444 -0.395
H13 -1.661 -3.430 -0.424
H14 0.041 -3.975 -0.429
H15 -0.783 -3.582 1.108
H16 -1.826 1.636 1.191
H17 0.007 3.538 0.357

Double bonds: C3=O4, N9=O10
Aromatic bonds: C5:C6, C5:O12, C6:C7, C7:C8, C8:O12

## CC(=O)OC[C@@H](CCO)OC(C)=O

atom x y z
C1 4.069 0.662 0.246
C2 2.916 0.627 1.202
O3 2.992 0.698 2.401
O4 1.747 0.502 0.544
C5 0.593 0.443 1.387
C6 -0.630 0.295 0.519
C7 -0.758 1.378 -0.534
C8 -2.053 1.304 -1.329
O9 -3.198 1.418 -0.510
O10 -0.539 -1.006 -0.107
C11 -1.663 -1.728 -0.204
C12 -1.386 -3.069 -0.811
O13 -2.752 -1.344 0.154
H14 4.992 0.781 0.799
H15 4.092 -0.261 -0.330
H16 3.941 1.485 -0.454
H17 0.687 -0.399 2.071
H18 0.523 1.359 1.974
H19 -1.504 0.300 1.169
H20 -0.718 2.341 -0.021
H21 0.095 1.323 -1.211
H22 -2.084 2.135 -2.032
H23 -2.085 0.381 -1.916
H24 -3.354 0.548 -0.127
H25 -2.303 -3.643 -0.858
H26 -0.976 -2.935 -1.810
H27 -0.641 -3.592 -0.216

Double bonds: C2=O3, C11=O13

## N#CC/C=C/[C@@H](C#N)C=O

atom x y z
N1 -0.107 -0.501 -3.620
C2 0.052 -1.120 -2.658
C3 0.236 -1.877 -1.422
C4 0.010 -1.057 -0.181
C5 -0.250 0.246 -0.175
C6 -0.473 1.053 1.072
C7 -0.378 0.270 2.303
N8 -0.275 -0.344 3.277
C9 0.475 2.257 1.168
O10 1.159 2.620 0.252
H11 -0.449 -2.726 -1.436
H12 1.245 -2.291 -1.417
H13 0.078 -1.608 0.749
H14 -0.303 0.808 -1.099
H15 -1.481 1.488 1.050
H16 0.461 2.782 2.135

Double bonds: C4=C5, C9=O10
Triple bonds: N1#C2, C7#N8

## C=C(CF)CO/C=C\c1ccncc1

atom x y z
C1 -2.423 2.649 -1.460
C2 -1.680 2.209 -0.445
C3 -0.282 2.690 -0.224
F4 -0.162 3.193 1.067
C5 -2.183 1.185 0.528
O6 -1.279 0.083 0.630
C7 -1.226 -0.695 -0.476
C8 -0.226 -1.548 -0.737
C9 0.998 -1.778 0.026
C10 1.942 -2.680 -0.475
C11 3.119 -2.905 0.223
N12 3.429 -2.304 1.374
C13 2.523 -1.446 1.853
C14 1.314 -1.152 1.237
H15 -2.057 3.410 -2.135
H16 -3.415 2.260 -1.639
H17 -0.024 3.484 -0.922
H18 0.432 1.870 -0.315
H19 -3.175 0.832 0.237
H20 -2.232 1.601 1.531
H21 -2.069 -0.606 -1.153
H22 -0.343 -2.132 -1.639
H23 1.760 -3.201 -1.406
H24 3.853 -3.602 -0.162
H25 2.777 -0.964 2.788
H26 0.633 -0.453 1.694

Double bonds: C1=C2, C7=C8
Aromatic bonds: C9:C10, C9:C14, C10:C11, C11:N12, N12:C13, C13:C14

## C=C[C@@H](S/C=C/S(C)(=O)=O)C(C)(C)C

atom x y z
C1 -0.190 2.505 -0.095
C2 0.216 1.526 0.714
C3 -0.518 0.238 0.879
S4 0.513 -1.125 0.197
C5 0.497 -0.680 -1.474
C6 1.008 -1.426 -2.459
S7 0.856 -0.866 -4.105
C8 2.507 -0.433 -4.561
O9 0.075 0.339 -4.107
O10 0.467 -1.983 -4.916
C11 -0.926 -0.096 2.334
C12 -1.771 -1.368 2.355
C13 0.290 -0.275 3.242
C14 -1.778 1.063 2.854
H15 -1.103 2.417 -0.670
H16 0.378 3.418 -0.202
H17 1.143 1.632 1.268
H18 -1.429 0.260 0.276
H19 0.043 0.274 -1.722
H20 1.464 -2.397 -2.329
H21 3.145 -1.306 -4.454
H22 2.845 0.387 -3.934
H23 2.461 -0.126 -5.604
H24 -2.145 -1.545 3.364
H25 -1.198 -2.243 2.048
H26 -2.629 -1.276 1.687
H27 0.896 0.630 3.291
H28 0.927 -1.095 2.909
H29 -0.045 -0.503 4.254
H30 -2.651 1.221 2.218
H31 -2.130 0.838 3.861
H32 -1.213 1.994 2.887

Double bonds: C1=C2, C5=C6, S7=O9, S7=O10

## C[C@@H]1CC[C@H](S(C)(=O)=O)C1

atom x y z
C1 -1.125 -1.077 -2.451
C2 -1.091 -0.913 -0.944
C3 -1.814 0.326 -0.422
C4 -1.345 0.438 1.028
C5 0.111 -0.092 1.007
S6 1.218 1.266 1.319
C7 2.824 0.532 1.223
O8 1.017 1.705 2.670
O9 1.096 2.209 0.242
C10 0.320 -0.723 -0.381
H11 -0.554 -1.950 -2.770
H12 -2.147 -1.197 -2.811
H13 -0.697 -0.198 -2.937
H14 -1.538 -1.795 -0.473
H15 -2.898 0.257 -0.509
H16 -1.481 1.199 -0.988
H17 -1.411 1.449 1.426
H18 -1.940 -0.205 1.675
H19 0.292 -0.792 1.822
H20 2.987 0.142 0.223
H21 2.902 -0.247 1.975
H22 3.527 1.334 1.436
H23 0.854 -0.021 -1.026
H24 0.893 -1.648 -0.335

Double bonds: S6=O8, S6=O9